# Calculated enthalpies of isomers (gas phase, 298.15 K)

## C14H20N2O2 (±0.3 kcal/mol)

isomer: relative enthalpy (kcal/mol)
COc1cncc(NC(=O)[C@H]2CCCC[C@@H]2C)c1: 0.0
COc1cncc(NC(=O)[C@H]2CCCC[C@H]2C)c1: 1.1

## C7H8O2 (±0.4 kcal/mol)

CC(=O)OC1C=CC=C1: 0.0
C=C[C@H](O)c1ccco1: 15.6
C=CCC(=O)C(=O)C=C: 18.4
CC(=O)C=C=CCC=O: 25.4
C#CC/C=C/OCC=O: 55.8
C#CC[C@H]1O[C@@H]1[C@@H]1CO1: 78.4

## C19H36O (±0.3 kcal/mol)

CCO[C@]1(C)CCC[C@H](CCCC2CCCCC2)CC1: 0.0
CCO[C@]1(C)CCC[C@@H](CCCC2CCCCC2)CC1: 3.0

## C10H8O3 (±0.6 kcal/mol)

C#Cc1cccc(C(=O)OCO)c1: 0.0
C#CCOC(=O)c1cccc(O)c1: 7.2
C#CCOc1cccc(C(=O)O)c1: 7.4
C#Cc1cccc(OCC(=O)O)c1: 7.7
c1coc(-c2ccc([C@H]3CO3)o2)c1: 27.8
C#CCc1cccc(C(=O)OO)c1: 57.0

## C5H4F3NO (±0.2 kcal/mol)

N#C/C=C/OCC(F)(F)F: 0.0
N#C/C=C\OCC(F)(F)F: 0.9

## C14H27NOS2Si (±0.3 kcal/mol)

CSC[Si](C)(C)[C@H]1[C@H](C)[C@@H](/C=N/O)[C@@H]2CSCC[C@H]21: 0.0
CSC[Si](C)(C)[C@H]1[C@H](C)[C@@H](/C=N\O)[C@H]2CSCC[C@@H]21: 1.0
CSC[Si](C)(C)[C@H]1[C@H](C)[C@H](/C=N\O)[C@H]2CSCC[C@H]21: 3.8
CSC[Si](C)(C)[C@H]1[C@H](C)[C@H](/C=N/O)[C@@H]2CSCC[C@@H]21: 4.6